Conformers of C[C@@H](O)[C@@H](O)CF (calculated, gas phase, atoms numbered as in the SMILES, hydrogens last, ±0.4 kJ/mol)

conformer  shape                                                                                                    energy above the lowest (kJ/mol)
1          C1-C2-O3-H12 176°; C1-C2-C4-O5 -179°; C2-C4-O5-H14 168°; C2-C4-C6-F7 -172°                               0.00
2          C1-C2-O3-H12 61°; C1-C2-C4-O5 -174°; C2-C4-O5-H14 34°; C2-C4-C6-F7 -51°; hydrogen bond O5-H···O3 2.12 Å  2.25
3          C1-C2-O3-H12 -50°; C1-C2-C4-O5 61°; C2-C4-O5-H14 171°; C2-C4-C6-F7 -175°                                 5.07
4          C1-C2-O3-H12 -61°; C1-C2-C4-O5 -179°; C2-C4-O5-H14 41°; C2-C4-C6-F7 75°; hydrogen bond O5-H···O3 2.14 Å  8.66
5          C1-C2-O3-H12 38°; C1-C2-C4-O5 54°; C2-C4-O5-H14 81°; C2-C4-C6-F7 -70°                                    8.66

16
C[C@@H](O)[C@@H](O)CF conformer 1, 0.00 kJ/mol
C 1.08 0.86 1.25
C 0.65 0.72 -0.20
O 1.62 -0.08 -0.86
C -0.74 0.12 -0.37
O -0.95 0.04 -1.77
C -0.87 -1.25 0.26
F -2.11 -1.76 -0.11
H 2.03 1.38 1.30
H 1.20 -0.12 1.71
H 0.34 1.43 1.81
H 0.62 1.71 -0.67
H 1.29 -0.22 -1.75
H -1.47 0.79 0.09
H -1.74 -0.50 -1.91
H -0.84 -1.20 1.34
H -0.11 -1.93 -0.12

16
C[C@@H](O)[C@@H](O)CF conformer 2, 2.25 kJ/mol
C 0.15 -1.41 -0.99
C -0.68 -0.19 -0.63
O -1.71 -0.52 0.30
C 0.14 0.99 -0.10
O -0.73 2.01 0.33
C 1.12 0.61 0.98
F 0.49 -0.12 1.99
H -0.49 -2.17 -1.44
H 0.61 -1.84 -0.11
H 0.93 -1.15 -1.70
H -1.22 0.16 -1.51
H -1.28 -0.84 1.10
H 0.73 1.39 -0.93
H -1.51 1.56 0.69
H 1.53 1.51 1.44
H 1.93 -0.01 0.59

16
C[C@@H](O)[C@@H](O)CF conformer 3, 5.07 kJ/mol
C 0.24 1.14 -1.56
C -0.43 0.16 -0.63
O -0.65 -1.10 -1.25
C 0.41 -0.13 0.59
O 0.60 1.09 1.27
C -0.26 -1.14 1.50
F 0.52 -1.27 2.65
H -0.39 1.33 -2.43
H 1.19 0.74 -1.91
H 0.42 2.08 -1.05
H -1.39 0.58 -0.29
H -1.08 -0.95 -2.10
H 1.37 -0.54 0.26
H 1.01 0.89 2.12
H -0.34 -2.11 1.03
H -1.24 -0.78 1.81

16
C[C@@H](O)[C@@H](O)CF conformer 4, 8.66 kJ/mol
C 0.45 0.42 1.61
C -0.39 0.68 0.37
O 0.26 1.58 -0.53
C -0.69 -0.56 -0.47
O -1.46 -0.18 -1.60
C 0.55 -1.30 -0.95
F 1.12 -2.01 0.09
H -0.02 -0.33 2.24
H 0.55 1.34 2.19
H 1.44 0.07 1.33
H -1.36 1.09 0.66
H 0.38 2.42 -0.08
H -1.29 -1.25 0.12
H -1.08 0.65 -1.91
H 0.25 -2.00 -1.73
H 1.29 -0.61 -1.35